Enthalpies of homolysis (computed, gas phase, 298.15 K, some bonds left out, ±1.9 kJ/mol):

CC(N)CCC(F)(F)F:

bond: radicals formed | enthalpy of homolysis (kJ/mol)
- C-F: CC(N)CC[C](F)F + fluorine atom, [F] | 536
- C-H: [CH2]C(N)CCC(F)(F)F + hydrogen atom, [H] | 427
- C-H: CC(N)C[CH]C(F)(F)F + hydrogen atom, [H] | 426
- C-C: [CH2]CC(C)N + F[C](F)F | 425
- N-H: CC([NH])CCC(F)(F)F + hydrogen atom, [H] | 421
- C-H: CC(N)[CH]CC(F)(F)F + hydrogen atom, [H] | 420
- C-C: [CH2]C(C)N + [CH2]C(F)(F)F | 394
- C-H: C[C](N)CCC(F)(F)F + hydrogen atom, [H] | 383
- C-N: C[CH]CCC(F)(F)F + amino radical, [NH2] | 362
- C-C: C[CH]N + [CH2]CC(F)(F)F | 351
- C-C: methyl radical, [CH3] + N[CH]CCC(F)(F)F | 349

C#CC(N)C(=O)NCO:

- C-H: [C]#CC(N)C(=O)NCO + hydrogen atom, [H] | 559
- N-H: C#CC(N)C(=O)[N]CO + hydrogen atom, [H] | 461
- O-H: C#CC(N)C(=O)NC[O] + hydrogen atom, [H] | 451
- C-C: [C]#C + N[CH]C(=O)NCO | 450
- N-H: C#CC([NH])C(=O)NCO + hydrogen atom, [H] | 426
- C-N: C#CC(N)[C]=O + [NH]CO | 418
- C-N: C#CC(N)C([NH])=O + [CH2]O | 417
- C-O: C#CC(N)C(=O)N[CH2] + hydroxyl radical, [OH] | 387
- C-H: C#CC(N)C(=O)N[CH]O + hydrogen atom, [H] | 386
- C-H: C#C[C](N)C(=O)NCO + hydrogen atom, [H] | 298
- C-N: C#C[CH]C(=O)NCO + amino radical, [NH2] | 296
- C-C: C#C[CH]N + O=[C]NCO | 295

CCn1nnc(C=O)n1:

- C-N: ethyl radical, [CH2]C + O=CC1=N[N]N=N1 | 438
- C-H: [CH2]Cn1nnc(C=O)n1 + hydrogen atom, [H] | 433
- C-C: CCn1n[c]nn1 + formyl radical, [CH]=O | 432
- C-H: C[CH]n1nnc(C=O)n1 + hydrogen atom, [H] | 390
- C-H: CCn1nnc([C]=O)n1 + hydrogen atom, [H] | 387
- C-C: methyl radical, [CH3] + [CH2]n1nnc(C=O)n1 | 363

C#CCC=C=C:

- C-H: [C]#CCC=C=C + hydrogen atom, [H] | 558
- C-C: [C]#C + [CH2]C=C=C | 465
- C-H: C#CC[C]=C=C + hydrogen atom, [H] | 378
- C-H: [CH]=C=CCC#C + hydrogen atom, [H] | 377
- C-H: C#C[CH]C=C=C + hydrogen atom, [H] | 332
- C-C: C#C[CH2] + [CH]=C=C | 282

CCC1(C(C)C)CC1:

- C-H: CCC1(C(C)C)[CH]C1 + hydrogen atom, [H] | 453
- C-H: [CH2]C(C)C1(CC)CC1 + hydrogen atom, [H] | 423
- C-H: [CH2]CC1(C(C)C)CC1 + hydrogen atom, [H] | 420
- C-H: C[CH]C1(C(C)C)CC1 + hydrogen atom, [H] | 398
- C-H: CCC1([C](C)C)CC1 + hydrogen atom, [H] | 397
- C-C: ethyl radical, [CH2]C + CC(C)[C]1CC1 | 393
- C-C: CC[C]1CC1 + isopropyl radical, C[CH]C | 389
- C-C: methyl radical, [CH3] + [CH2]C1(C(C)C)CC1 | 355
- C-C: C[CH]C1(CC)CC1 + methyl radical, [CH3] | 354

CSCOS(=O)(=O)O:

- O-H: CSCOS([O])(=O)=O + hydrogen atom, [H] | 418
- C-H: CS[CH]OS(=O)(=O)O + hydrogen atom, [H] | 409
- C-H: [CH2]SCOS(=O)(=O)O + hydrogen atom, [H] | 405
- O-S: CSCO[S](=O)=O + hydroxyl radical, [OH] | 395
- C-O: [CH2]SC + [O]S(=O)(=O)O | 353
- O-S: CSC[O] + O=[S](=O)O | 352
- C-S: C[S] + [CH2]OS(=O)(=O)O | 321
- C-S: methyl radical, [CH3] + O=S(=O)(O)OC[S] | 319

CC(C)C1C2C(O)C12:

- C-H: CC(C)C1[C]2C(O)C21 + hydrogen atom, [H] | 467
- C-H: [CH2]C(C)C1C2C(O)C12 + hydrogen atom, [H] | 426
- C-H: CC(C)[C]1C2C(O)C12 + hydrogen atom, [H] | 420
- C-H: CC(C)C1C2[C](O)C21 + hydrogen atom, [H] | 415
- C-O: CC(C)C1C2[CH]C21 + hydroxyl radical, [OH] | 406
- C-H: C[C](C)C1C2C(O)C12 + hydrogen atom, [H] | 398
- C-C: isopropyl radical, C[CH]C + OC1C2[CH]C12 | 377
- C-C: methyl radical, [CH3] + C[CH]C1C2C(O)C12 | 361

Nc1ccc(O)nc1:

- C-H: Nc1c[c]c(O)nc1 + hydrogen atom, [H] | 479
- C-O: Nc1cc[c]nc1 + hydroxyl radical, [OH] | 477
- C-H: Nc1[c]cc(O)nc1 + hydrogen atom, [H] | 473
- C-H: Nc1[c]nc(O)cc1 + hydrogen atom, [H] | 452
- C-N: amino radical, [NH2] + Oc1cc[c]cn1 | 434
- N-H: [NH]c1ccc(O)nc1 + hydrogen atom, [H] | 370
- O-H: Nc1ccc([O])nc1 + hydrogen atom, [H] | 369